Distorted molecules, computed forces (kcal/mol/Å, ±0.2) and positions (Å). Atoms in the order of the SMILES, hydrogens last

## O=C(C[C@@H]1CO1)[C@H](O)C1CCC1

Energy above the relaxed shape: 51.7 kcal/mol

atom Fx Fy Fz x y z
O1 0.1 -0.5 -1.1 -1.030 -0.036 2.410
C2 0.1 -0.5 1.7 -0.992 -0.532 1.302
C3 -0.5 0.8 0.0 -2.125 -0.329 0.321
C4 0.1 0.1 -0.1 -2.256 1.121 -0.057
C5 0.0 0.4 0.0 -2.845 1.516 -1.333
O6 0.2 -0.3 0.0 -1.426 1.561 -1.135
C7 -6.6 1.6 3.7 0.216 -1.334 0.872
O8 -0.6 0.4 0.0 1.045 -1.579 1.975
C9 -50.6 30.7 48.6 0.950 -0.570 -0.227
C10 -23.3 54.6 10.7 1.624 0.769 0.142
C11 28.6 72.2 26.7 2.809 0.363 -0.763
C12 21.5 -165.7 -198.5 2.321 -0.918 -0.396
H13 0.0 -0.3 -0.4 -1.988 -0.930 -0.577
H14 0.3 -0.2 -0.1 -3.040 -0.648 0.824
H15 -0.1 0.0 0.2 -2.303 1.814 0.775
H16 0.1 -0.4 0.0 -3.321 2.482 -1.427
H17 0.0 0.0 0.0 -3.183 0.747 -2.016
H18 0.7 -0.2 -0.4 -0.136 -2.290 0.466
H19 -0.5 0.1 0.2 0.684 -1.050 2.698
H20 10.5 -5.7 -4.9 0.297 -0.434 -1.090
H21 -1.4 4.1 1.9 1.082 1.681 -0.101
H22 -0.2 -0.4 -0.7 1.914 0.777 1.192
H23 -0.5 7.2 -0.2 3.812 0.588 -0.408
H24 -3.5 -13.3 -0.8 2.690 0.757 -1.771
H25 1.5 33.8 62.8 2.372 -1.717 -1.562
H26 24.2 -18.7 50.4 2.816 -1.623 0.160

## Cc1ccc(C(O)(O)CCC#N)cc1

Energy above the relaxed shape: 117.7 kcal/mol

atom Fx Fy Fz x y z
C1 122.5 37.5 52.7 -0.326 -4.428 0.101
C2 -239.9 -220.2 87.8 -0.074 -2.798 0.116
C3 -26.2 15.3 -10.2 -1.149 -2.091 0.690
C4 -82.9 -30.9 31.9 -0.947 -0.710 0.661
C5 5.7 29.1 31.6 0.186 -0.140 0.172
C6 109.7 -43.7 -13.5 0.226 1.409 0.371
O7 -81.7 -176.9 32.2 1.839 1.728 0.292
O8 -80.5 54.7 -170.1 -0.342 1.844 1.630
C9 -140.6 64.2 76.2 -0.313 1.939 -0.900
C10 78.5 -14.4 58.3 -0.721 3.473 -0.789
C11 -78.2 -24.7 -16.6 0.618 4.238 -0.664
N12 30.7 15.0 4.3 1.648 4.739 -0.669
C13 -141.1 -45.0 37.6 1.150 -0.993 -0.284
C14 198.1 95.5 -88.0 1.005 -2.377 -0.282
H15 -26.4 15.8 20.2 0.545 -4.913 -0.469
H16 -80.1 -17.5 -39.4 -1.163 -4.729 -0.350
H17 -1.1 17.5 -34.4 -0.301 -4.856 1.167
H18 67.9 25.4 -17.5 -2.202 -2.573 1.020
H19 10.6 3.9 -4.5 -1.769 -0.121 1.078
H20 8.6 164.9 -12.8 1.840 2.590 0.222
H21 103.6 -61.5 113.6 0.229 1.508 2.186
H22 53.6 -19.6 -47.9 0.050 1.746 -1.826
H23 20.1 6.6 2.9 -1.347 1.472 -0.975
H24 10.8 -9.3 -16.4 -1.331 3.708 0.111
H25 -22.3 24.0 -43.5 -1.221 3.703 -1.657
H26 203.4 87.8 -47.4 1.987 -0.651 -0.418
H27 -22.6 6.6 13.0 1.854 -2.966 -0.700

## OCSSCc1ccccc1

Energy above the relaxed shape: 34.8 kcal/mol

atom Fx Fy Fz x y z
O1 0.7 -153.1 97.9 -0.478 -1.878 1.044
C2 -12.9 80.0 -58.3 -0.714 -2.602 -0.046
S3 40.0 -53.0 16.6 0.592 -2.536 -1.248
S4 -7.4 50.2 -27.0 0.135 -1.257 -2.601
C5 -92.6 54.5 -6.9 0.996 0.279 -2.012
C6 -18.2 -30.3 -13.3 0.526 0.823 -0.647
C7 35.8 7.1 -17.3 -0.824 1.213 -0.458
C8 46.6 -14.1 29.2 -1.225 1.655 0.767
C9 -0.6 3.7 -10.1 -0.325 1.630 1.845
C10 -68.4 11.2 -23.6 0.982 1.175 1.678
C11 4.8 -4.7 -60.9 1.372 0.718 0.466
H12 8.7 177.8 -36.9 -0.433 -1.039 0.888
H13 -13.8 5.7 -11.9 -1.603 -2.282 -0.557
H14 -6.5 -101.4 29.8 -0.856 -3.552 0.183
H15 55.5 -8.1 -7.9 2.010 0.128 -1.974
H16 23.5 -34.0 25.1 0.656 1.079 -2.795
H17 -6.7 -6.1 -12.3 -1.490 1.309 -1.286
H18 -48.4 16.8 4.6 -2.185 1.967 0.950
H19 -0.9 0.3 6.7 -0.653 1.995 2.799
H20 52.4 -3.3 65.8 1.583 1.125 2.474
H21 8.5 0.8 10.6 2.332 0.286 0.240

## CS(=O)(=O)CO/C=C/CC#N

Energy above the relaxed shape: 42.2 kcal/mol

atom Fx Fy Fz x y z
C1 42.8 -27.5 6.9 1.027 2.848 -0.645
S2 -40.5 -64.3 57.8 -0.150 1.828 -1.373
O3 29.4 -12.6 -15.7 0.455 0.674 -1.933
O4 -23.7 37.8 -25.0 -1.086 2.535 -2.143
C5 62.0 131.7 35.0 -1.118 1.152 0.112
O6 5.0 -75.3 -14.4 -0.286 0.706 1.142
C7 34.0 110.6 116.7 -0.076 -0.738 1.101
C8 -28.5 -69.1 -108.2 -0.287 -1.527 0.152
C9 60.1 62.2 88.1 -0.044 -2.995 0.183
C10 76.3 -39.5 175.5 0.464 -3.420 1.490
N11 -69.1 36.6 -171.2 0.918 -3.674 2.631
H12 -16.1 11.9 -14.0 1.680 2.238 0.030
H13 -21.1 24.2 18.8 0.625 3.678 -0.155
H14 12.4 4.0 -12.3 1.605 3.208 -1.470
H15 -49.2 -48.1 -24.3 -1.827 0.519 -0.233
H16 0.4 -33.3 -22.3 -1.539 2.119 0.572
H17 -13.8 11.3 -15.2 0.385 -1.074 2.053
H18 -6.6 16.0 1.4 -0.565 -1.267 -0.857
H19 53.6 -16.5 -52.0 0.641 -3.245 -0.518
H20 -107.6 -60.1 -25.4 -0.822 -3.559 0.023

## C/C([SiH3])=C\C(F)F

Energy above the relaxed shape: 32.0 kcal/mol

atom Fx Fy Fz x y z
C1 -28.9 17.9 -93.0 -0.264 0.203 1.651
C2 -9.7 -50.6 153.9 -0.340 -0.264 -0.009
Si3 -18.3 40.6 -68.6 -0.860 -2.033 -0.206
C4 76.0 105.3 -66.6 0.301 0.349 -0.912
C5 -29.9 -97.3 18.7 0.988 1.831 -0.861
F6 19.0 2.1 -13.8 2.250 1.729 -1.277
F7 -13.4 34.8 -29.5 0.281 2.545 -1.699
H8 -16.9 2.8 9.5 -1.288 0.210 1.951
H9 3.4 -4.1 4.6 0.108 1.223 1.693
H10 22.8 -21.8 7.5 0.251 -0.459 2.284
H11 31.1 -36.1 38.3 -0.135 -2.901 0.553
H12 -26.1 -9.9 8.9 -2.246 -2.002 0.111
H13 -2.2 5.1 18.4 -0.694 -2.436 -1.674
H14 -2.8 0.2 -7.8 0.422 -0.061 -1.903
H15 -4.0 11.1 19.5 1.007 2.274 0.102

## CC(C)(C)CSCCN

Energy above the relaxed shape: 40.0 kcal/mol

atom Fx Fy Fz x y z
C1 18.4 -4.6 74.6 -2.570 0.584 0.691
C2 -31.2 -104.2 -66.7 -1.188 0.036 1.101
C3 27.5 43.8 44.1 -1.367 -1.226 1.996
C4 76.0 61.7 2.4 -0.363 1.013 1.714
C5 42.1 25.9 38.4 -0.590 -0.496 -0.264
S6 -38.7 -8.2 0.7 1.137 -1.238 -0.184
C7 -38.5 18.8 -6.5 2.109 0.132 -0.723
C8 16.2 -4.2 -43.4 2.086 0.449 -2.173
N9 -41.3 -61.8 255.8 2.664 -0.723 -2.988
H10 -1.0 7.5 -16.5 -3.013 0.889 1.666
H11 -3.9 19.6 -19.0 -2.464 1.412 0.046
H12 -12.9 -17.2 -20.7 -3.208 -0.188 0.355
H13 -15.0 21.1 1.0 -0.391 -1.728 2.237
H14 14.9 -18.8 -20.4 -1.885 -0.867 2.942
H15 -32.6 -23.1 -21.3 -1.904 -1.995 1.545
H16 -4.6 -13.5 11.4 -0.243 1.919 1.061
H17 -23.7 -2.9 -6.9 0.692 0.698 1.947
H18 -12.4 11.4 25.5 -0.773 1.340 2.631
H19 6.3 9.8 -14.7 -0.555 0.351 -0.919
H20 -26.3 -28.1 -11.1 -1.187 -1.223 -0.713
H21 75.8 -21.4 16.4 3.041 -0.101 -0.411
H22 -11.1 21.8 4.8 1.856 0.960 -0.104
H23 -7.7 -20.0 11.3 2.691 1.361 -2.431
H24 2.4 -4.5 -3.6 1.055 0.704 -2.459
H25 41.6 45.1 -24.6 1.987 -1.550 -2.734
H26 -20.2 46.1 -211.3 2.596 -0.488 -3.828